**Conformers, computed (gas phase, atoms numbered as in the SMILES, hydrogens last, machine-learned potential, ±0.004 eV)**

CC(=O)OCOC(=S)CB(O)O

conformer: shape | relative energy (eV)
1: C1-C2-O4-C5 178°; C2-O4-C5-O6 -81°; O4-C5-O6-C7 180°; C5-O6-C7-S8 2°; O6-C7-C9-B10 120° | 0.000
2: C1-C2-O4-C5 -169°; C2-O4-C5-O6 143°; O4-C5-O6-C7 -78°; C5-O6-C7-S8 0°; O6-C7-C9-B10 121° | 0.040
3: C1-C2-O4-C5 -169°; C2-O4-C5-O6 141°; O4-C5-O6-C7 -77°; C5-O6-C7-S8 -3°; O6-C7-C9-B10 -111° | 0.156
4: C1-C2-O4-C5 -167°; C2-O4-C5-O6 140°; O4-C5-O6-C7 -76°; C5-O6-C7-S8 -2°; O6-C7-C9-B10 -77° | 0.290
5: C1-C2-O4-C5 -179°; C2-O4-C5-O6 -180°; O4-C5-O6-C7 -179°; C5-O6-C7-S8 2°; O6-C7-C9-B10 82° | 0.317

N=C(CCC(=O)O)OCc1ccncc1

1: N1-C2-C3-C4 109°; C2-C3-C4-C5 -63°; C3-C4-C5-O6 -27°; C4-C5-O7-H21 -179°; N1-C2-O8-C9 -17° | 0.000
2: N1-C2-C3-C4 -97°; C2-C3-C4-C5 72°; C3-C4-C5-O6 14°; C4-C5-O7-H21 -178°; N1-C2-O8-C9 0° | 0.030
3: N1-C2-C3-C4 92°; C2-C3-C4-C5 -73°; C3-C4-C5-O6 -16°; C4-C5-O7-H21 178°; N1-C2-O8-C9 1° | 0.035
4: N1-C2-C3-C4 -119°; C2-C3-C4-C5 -68°; C3-C4-C5-O6 129°; C4-C5-O7-H21 179°; N1-C2-O8-C9 1° | 0.038
5: N1-C2-C3-C4 94°; C2-C3-C4-C5 -72°; C3-C4-C5-O6 -17°; C4-C5-O7-H21 178°; N1-C2-O8-C9 -2° | 0.043

O=C(CS(=O)(=O)c1cscn1)NC1CCCCC1

1: O1-C2-C3-S4 -126°; C2-C3-S4-O5 174°; C3-S4-C7-C8 112°; O1-C2-N12-C13 7°; C2-N12-C13-C14 -157°; N12 on C13 axial; hydrogen bond N12-H···O6 2.12 Å | 0.000
2: O1-C2-C3-S4 131°; C2-C3-S4-O5 55°; C3-S4-C7-C8 -112°; O1-C2-N12-C13 -8°; C2-N12-C13-C14 -76°; N12 on C13 equatorial; hydrogen bond N12-H···O5 2.09 Å | 0.003
3: O1-C2-C3-S4 -130°; C2-C3-S4-O5 174°; C3-S4-C7-C8 111°; O1-C2-N12-C13 7°; C2-N12-C13-C14 -157°; N12 on C13 equatorial; hydrogen bond N12-H···O6 2.10 Å | 0.003
4: O1-C2-C3-S4 125°; C2-C3-S4-O5 62°; C3-S4-C7-C8 -107°; O1-C2-N12-C13 -11°; C2-N12-C13-C14 -149°; N12 on C13 equatorial; hydrogen bond N12-H···O5 2.14 Å | 0.009
5: O1-C2-C3-S4 134°; C2-C3-S4-O5 -62°; C3-S4-C7-C8 -123°; O1-C2-N12-C13 -8°; C2-N12-C13-C14 -73°; N12 on C13 axial; hydrogen bond N12-H···O6 2.11 Å | 0.074

CSc1cc(CCc2c[nH]nn2)ccc1/C=N\O

1: C1-S2-C3-C4 -7°; C4-C5-C6-C7 90°; C5-C6-C7-C8 -56°; C6-C7-C8-C9 113°; C14-C15-C16-N17 -35° | 0.000
2: C1-S2-C3-C4 -115°; C4-C5-C6-C7 -83°; C5-C6-C7-C8 -60°; C6-C7-C8-C9 107°; C14-C15-C16-N17 35° | 0.054
3: C1-S2-C3-C4 114°; C4-C5-C6-C7 -83°; C5-C6-C7-C8 -60°; C6-C7-C8-C9 104°; C14-C15-C16-N17 -37° | 0.058
4: C1-S2-C3-C4 -112°; C4-C5-C6-C7 97°; C5-C6-C7-C8 -59°; C6-C7-C8-C9 104°; C14-C15-C16-N17 36° | 0.062
5: C1-S2-C3-C4 115°; C4-C5-C6-C7 -88°; C5-C6-C7-C8 -178°; C6-C7-C8-C9 -110°; C14-C15-C16-N17 -36° | 0.113